Heats of reaction, computed (gas phase, 298.15 K, machine-learned potential, ±1.1 kcal/mol)

| reaction | type | heat of reaction (kcal/mol) | Gibbs energy of reaction (kcal/mol) |
| --- | --- | --- | --- |
| COC(=O)C(C)c1cc2c(N)cncc2c(OC(N)Cl)c1Cl + hydrogen chloride (Cl) ⇌ COC(=O)C(C)c1cc2c(N)cncc2c(OCN)c1Cl + chlorine (ClCl) | reverse of the chlorination of a saturated carbon | 31.4 | 30.6 |
| ethane (CC) + COC(=O)Cc1cc2c(N)cncc2c(OCN)c1Cl ⇌ COC(=O)C(C)c1cc2c(N)cncc2c(OCN)c1Cl + methane (C) | reverse of the exchange of groups with methane | -2.6 | -1.6 |
| COC(=O)C(C)c1cc2c(N)cnc([N+](=O)[O-])c2c(OCN)c1Cl + water (O) ⇌ COC(=O)C(C)c1cc2c(N)cncc2c(OCN)c1Cl + nitric acid (O[N+](=O)[O-]) | reverse of the nitration of the aromatic ring with nitric acid | 27.0 | 25.1 |
| COC(=O)C(C)c1cc2c(N)c(Cl)ncc2c(OCN)c1Cl + hydrogen chloride (Cl) ⇌ COC(=O)C(C)c1cc2c(N)cncc2c(OCN)c1Cl + chlorine (ClCl) | reverse of the chlorination of the aromatic ring | 32.5 | 32.3 |